Conformers (computed, gas phase, atoms numbered as in the SMILES, hydrogens last, machine-learned potential, ±0.1 kcal/mol):

Cc1cccc(CCc2ccccc2)c1F

{"conformer": "1", "shape": "C5-C6-C7-C8 99°; C6-C7-C8-C9 -62°; C7-C8-C9-C10 94°", "delta_e_kcal_per_mol": 0.00}
{"conformer": "2", "shape": "C5-C6-C7-C8 99°; C6-C7-C8-C9 -61°; C7-C8-C9-C10 96°", "delta_e_kcal_per_mol": 0.00}
{"conformer": "3", "shape": "C5-C6-C7-C8 81°; C6-C7-C8-C9 62°; C7-C8-C9-C10 -88°", "delta_e_kcal_per_mol": 0.38}
{"conformer": "4", "shape": "C5-C6-C7-C8 101°; C6-C7-C8-C9 180°; C7-C8-C9-C10 90°", "delta_e_kcal_per_mol": 0.63}

C=C(Cl)C1(OCCOC[C@@H](Cl)P(C)C)CCNCC1

{"conformer": "1", "shape": "C1-C2-C4-O5 -122°; C2-C4-O5-C6 56°; C4-O5-C6-C7 -174°; O5-C6-C7-O8 63°; C6-C7-O8-C9 78°; C2 on C4 axial; O5 on C4 equatorial", "delta_e_kcal_per_mol": 0.00}
{"conformer": "2", "shape": "C1-C2-C4-O5 120°; C2-C4-O5-C6 -55°; C4-O5-C6-C7 -177°; O5-C6-C7-O8 -178°; C6-C7-O8-C9 -177°; C2 on C4 axial; O5 on C4 equatorial", "delta_e_kcal_per_mol": 0.39}
{"conformer": "3", "shape": "C1-C2-C4-O5 117°; C2-C4-O5-C6 -43°; C4-O5-C6-C7 -71°; O5-C6-C7-O8 -40°; C6-C7-O8-C9 -60°; C2 on C4 axial; O5 on C4 equatorial", "delta_e_kcal_per_mol": 2.25}
{"conformer": "4", "shape": "C1-C2-C4-O5 -120°; C2-C4-O5-C6 55°; C4-O5-C6-C7 178°; O5-C6-C7-O8 -58°; C6-C7-O8-C9 -53°; C2 on C4 axial; O5 on C4 equatorial", "delta_e_kcal_per_mol": 2.29}
{"conformer": "5", "shape": "C1-C2-C4-O5 -120°; C2-C4-O5-C6 57°; C4-O5-C6-C7 -179°; O5-C6-C7-O8 71°; C6-C7-O8-C9 -169°; C2 on C4 axial; O5 on C4 equatorial", "delta_e_kcal_per_mol": 2.61}

COC(=O)/C=C/c1cccc(CC#N)c1

{"conformer": "1", "shape": "C1-O2-C3-O4 1°; O2-C3-C5-C6 180°; C5-C6-C7-C8 175°; C10-C11-C12-C13 -179°", "delta_e_kcal_per_mol": 0.00}
{"conformer": "2", "shape": "C1-O2-C3-O4 0°; O2-C3-C5-C6 180°; C5-C6-C7-C8 3°; C10-C11-C12-C13 85°", "delta_e_kcal_per_mol": 0.86}
{"conformer": "3", "shape": "C1-O2-C3-O4 0°; O2-C3-C5-C6 0°; C5-C6-C7-C8 7°; C10-C11-C12-C13 80°", "delta_e_kcal_per_mol": 1.55}

COC(=O)/C=C\c1cccc(CC#N)c1

{"conformer": "1", "shape": "C1-O2-C3-O4 0°; O2-C3-C5-C6 180°; C5-C6-C7-C8 -179°; C10-C11-C12-C13 13°", "delta_e_kcal_per_mol": 0.00}
{"conformer": "2", "shape": "C1-O2-C3-O4 1°; O2-C3-C5-C6 169°; C5-C6-C7-C8 -161°; C10-C11-C12-C13 11°", "delta_e_kcal_per_mol": 0.07}
{"conformer": "3", "shape": "C1-O2-C3-O4 1°; O2-C3-C5-C6 164°; C5-C6-C7-C8 -154°; C10-C11-C12-C13 15°", "delta_e_kcal_per_mol": 0.18}
{"conformer": "4", "shape": "C1-O2-C3-O4 3°; O2-C3-C5-C6 39°; C5-C6-C7-C8 -145°; C10-C11-C12-C13 112°", "delta_e_kcal_per_mol": 0.66}

O=C(N[C@@H]1CS[C@@H]2OCSC[C@@H]12)C1CCNCC1

{"conformer": "1", "shape": "O1-C2-N3-C4 1°; C2-N3-C4-C5 -149°; O1-C2-C13-C14 -140°; S6 on C7 equatorial; C4 on C12 equatorial; C2 on C13 axial", "delta_e_kcal_per_mol": 0.00}
{"conformer": "2", "shape": "O1-C2-N3-C4 0°; C2-N3-C4-C5 65°; O1-C2-C13-C14 -8°", "delta_e_kcal_per_mol": 5.61}
{"conformer": "3", "shape": "O1-C2-N3-C4 2°; C2-N3-C4-C5 -148°; O1-C2-C13-C14 62°", "delta_e_kcal_per_mol": 5.91}
{"conformer": "4", "shape": "O1-C2-N3-C4 1°; C2-N3-C4-C5 -145°; O1-C2-C13-C14 -18°", "delta_e_kcal_per_mol": 5.95}
{"conformer": "5", "shape": "O1-C2-N3-C4 1°; C2-N3-C4-C5 -146°; O1-C2-C13-C14 82°", "delta_e_kcal_per_mol": 6.14}

O=C(N[C@@H]1CS[C@@H]2OCSC[C@H]12)C1CCNCC1

{"conformer": "1", "shape": "O1-C2-N3-C4 -6°; C2-N3-C4-C5 -76°; O1-C2-C13-C14 27°; S6 on C7 equatorial; C4 on C12 axial; C2 on C13 axial; hydrogen bond N3-H···O8 2.24 Å", "delta_e_kcal_per_mol": 0.00}
{"conformer": "2", "shape": "O1-C2-N3-C4 -1°; C2-N3-C4-C5 -160°; O1-C2-C13-C14 -57°", "delta_e_kcal_per_mol": 0.44}
{"conformer": "3", "shape": "O1-C2-N3-C4 5°; C2-N3-C4-C5 -139°; O1-C2-C13-C14 -71°", "delta_e_kcal_per_mol": 0.66}
{"conformer": "4", "shape": "O1-C2-N3-C4 1°; C2-N3-C4-C5 -157°; O1-C2-C13-C14 96°", "delta_e_kcal_per_mol": 0.94}
{"conformer": "5", "shape": "O1-C2-N3-C4 -8°; C2-N3-C4-C5 -78°; O1-C2-C13-C14 115°; hydrogen bond N3-H···O8 2.20 Å", "delta_e_kcal_per_mol": 1.06}